**Computed bond dissociation enthalpies (isolated molecules, 298.15 K, some bonds left out, machine-learned potential, ±0.02 eV)**

**C=CC=COCOC(F)(F)F**

bond	radicals formed	bond dissociation enthalpy (eV)
C-C	[CH]=C + [CH]=COCOC(F)(F)F	5.078
C-O	[CH]=CC=C + [O]COC(F)(F)F	4.297
C-O	C=CC=C[O] + [CH2]OC(F)(F)F	2.531
C-O	[CH2]OC=CC=C + [O]C(F)(F)F	4.287
C-O	C=CC=COC[O] + F[C](F)F	4.396
C-F	C=CC=COCO[C](F)F + [F]	5.528
C-H	[CH]=CC=COCOC(F)(F)F + [H]	4.848
C-H	C=[C]C=COCOC(F)(F)F + [H]	4.419
C-H	C=C[C]=COCOC(F)(F)F + [H]	4.500
C-H	C=CC=[C]OCOC(F)(F)F + [H]	4.785
C-H	C=CC=CO[CH]OC(F)(F)F + [H]	4.340

**C#CC1(NC(=O)C23CCCCC2NCO3)Cc2ncc(C)nc21**

bond	radicals formed	bond dissociation enthalpy (eV)
C-C	[C]#C + Cc1cnc2c(n1)[C](NC(=O)C13CCCCC1NCO3)C2	4.628
C-N	C#C[C]1Cc2ncc(C)nc21 + [NH]C(=O)C12CCCCC1NCO2	3.541
C-C	C#CC1(N[C]=O)Cc2ncc(C)nc21 + C1CCC2NCO[C]2C1	3.780
C-C	C#CC1(NC(=O)C23CCCCC2NCO3)Cc2nc[c]nc21 + [CH3]	4.427
C-H	[C]#CC1(NC(=O)C23CCCCC2NCO3)Cc2ncc(C)nc21 + [H]	5.805
N-H	C#CC1([N]C(=O)C23CCCCC2NCO3)Cc2ncc(C)nc21 + [H]	4.823
C-H	C#CC1(NC(=O)C23[CH]CCCC2NCO3)Cc2ncc(C)nc21 + [H]	4.278
C-H	C#CC1(NC(=O)C23C[CH]CCC2NCO3)Cc2ncc(C)nc21 + [H]	4.344
C-H	C#CC1(NC(=O)C23CC[CH]CC2NCO3)Cc2ncc(C)nc21 + [H]	4.302
C-H	C#CC1(NC(=O)C23CCC[CH]C2NCO3)Cc2ncc(C)nc21 + [H]	4.287
C-H	C#CC1(NC(=O)C23CCCC[C]2NCO3)Cc2ncc(C)nc21 + [H]	4.145
N-H	C#CC1(NC(=O)C23CCCCC2[N]CO3)Cc2ncc(C)nc21 + [H]	4.069
C-H	C#CC1(NC(=O)C23CCCCC2N[CH]O3)Cc2ncc(C)nc21 + [H]	4.101
C-H	C#CC1(NC(=O)C23CCCCC2NCO3)[CH]c2ncc(C)nc21 + [H]	4.073
C-H	C#CC1(NC(=O)C23CCCCC2NCO3)Cc2n[c]c(C)nc21 + [H]	4.710
C-H	C#CC1(NC(=O)C23CCCCC2NCO3)Cc2ncc([CH2])nc21 + [H]	3.985

**O=C(CCO)C(O)C(F)(F)F**

bond	radicals formed	bond dissociation enthalpy (eV)
C-C	O=[C]C(O)C(F)(F)F + [CH2]CO	3.905
C-C	[CH2]C(=O)C(O)C(F)(F)F + [CH2]O	3.548
C-O	[CH2]CC(=O)C(O)C(F)(F)F + [OH]	4.144
C-C	O=[C]CCO + O[CH]C(F)(F)F	3.472
C-O	O=C([CH]C(F)(F)F)CCO + [OH]	4.001
C-C	O=C([CH]O)CCO + F[C](F)F	3.340
C-F	O=C(CCO)C(O)[C](F)F + [F]	5.478
C-H	O=C([CH]CO)C(O)C(F)(F)F + [H]	4.042
C-H	O=C(C[CH]O)C(O)C(F)(F)F + [H]	4.172
O-H	[O]CCC(=O)C(O)C(F)(F)F + [H]	4.643
C-H	O=C(CCO)[C](O)C(F)(F)F + [H]	3.662
O-H	[O]C(C(=O)CCO)C(F)(F)F + [H]	4.774

**FCc1ccn[nH]1**

bond	radicals formed	bond dissociation enthalpy (eV)
C-F	[F] + [CH2]c1ccn[nH]1	4.243
C-C	[CH2]F + [c]1ccn[nH]1	4.773
C-H	F[CH]c1ccn[nH]1 + [H]	3.819
C-H	FCc1[c]cn[nH]1 + [H]	5.230
C-H	FCc1c[c]n[nH]1 + [H]	5.084
N-H	FCC1=CC=N[N]1 + [H]	4.597

**CC(=O)OC(N)C(=O)OCC(C)(C)C**

bond	radicals formed	bond dissociation enthalpy (eV)
C-C	[CH3] + CC(C)(C)COC(=O)C(N)O[C]=O	4.108
C-O	C[C]=O + CC(C)(C)COC(=O)C(N)[O]	4.378
C-O	CC([O])=O + CC(C)(C)COC(=O)[CH]N	3.144
C-N	CC(=O)O[CH]C(=O)OCC(C)(C)C + [NH2]	3.652
C-C	CC(=O)O[CH]N + CC(C)(C)CO[C]=O	3.806
C-O	CC(=O)OC(N)[C]=O + CC(C)(C)C[O]	4.371
C-O	CC(=O)OC(N)C([O])=O + [CH2]C(C)(C)C	4.001
C-C	[CH2]OC(=O)C(N)OC(C)=O + C[C](C)C	3.848
C-C	C[C](C)COC(=O)C(N)OC(C)=O + [CH3]	3.776
C-H	[CH2]C(=O)OC(N)C(=O)OCC(C)(C)C + [H]	4.286
C-H	CC(=O)O[C](N)C(=O)OCC(C)(C)C + [H]	3.740
N-H	CC(=O)OC([NH])C(=O)OCC(C)(C)C + [H]	4.483
C-H	CC(=O)OC(N)C(=O)O[CH]C(C)(C)C + [H]	4.308
C-H	[CH2]C(C)(C)COC(=O)C(N)OC(C)=O + [H]	4.443

**O=C(O)c1cccc(C(=O)NCCl)c1**

bond	radicals formed	bond dissociation enthalpy (eV)
C-O	O=[C]c1cccc(C(=O)NCCl)c1 + [OH]	4.777
C-C	O=[C]O + O=C(NCCl)c1c[c]ccc1	4.641
C-C	O=C(O)c1c[c]ccc1 + O=[C]NCCl	4.440
C-N	O=[C]c1cccc(C(=O)O)c1 + [NH]CCl	4.166
C-N	[NH]C(=O)c1cccc(C(=O)O)c1 + [CH2]Cl	4.054
C-Cl	[CH2]NC(=O)c1cccc(C(=O)O)c1 + [Cl]	3.350
O-H	[O]C(=O)c1cccc(C(=O)NCCl)c1 + [H]	4.785
C-H	O=C(O)c1[c]ccc(C(=O)NCCl)c1 + [H]	4.954
C-H	O=C(O)c1c[c]cc(C(=O)NCCl)c1 + [H]	4.916
C-H	O=C(NCCl)c1[c]ccc(C(=O)O)c1 + [H]	4.834
N-H	O=C(O)c1cccc(C(=O)[N]CCl)c1 + [H]	4.733
C-H	O=C(O)c1cccc(C(=O)N[CH]Cl)c1 + [H]	4.091
C-H	O=C(O)c1[c]c(C(=O)NCCl)ccc1 + [H]	4.848

**C=CNC(C=C)c1ccc(N)cc1**

bond	radicals formed	bond dissociation enthalpy (eV)
C-N	[CH]=C + C=CC([NH])c1ccc(N)cc1	4.375
C-N	C=C[NH] + C=C[CH]c1ccc(N)cc1	2.168
C-C	C=CN[CH]c1ccc(N)cc1 + [CH]=C	3.548
C-C	C=C[CH]NC=C + Nc1cc[c]cc1	3.547
C-N	C=CNC(C=C)c1cc[c]cc1 + [NH2]	4.520
C-H	[CH]=CNC(C=C)c1ccc(N)cc1 + [H]	4.932
C-H	C=[C]NC(C=C)c1ccc(N)cc1 + [H]	4.676
N-H	C=C[N]C(C=C)c1ccc(N)cc1 + [H]	3.758
C-H	C=CN[C](C=C)c1ccc(N)cc1 + [H]	3.235
C-H	C=[C]C(NC=C)c1ccc(N)cc1 + [H]	4.743
C-H	[CH]=CC(NC=C)c1ccc(N)cc1 + [H]	4.840
C-H	C=CNC(C=C)c1[c]cc(N)cc1 + [H]	4.886
C-H	C=CNC(C=C)c1c[c]c(N)cc1 + [H]	4.908
N-H	C=CNC(C=C)c1ccc([NH])cc1 + [H]	3.914

**Sc1ccncn1**

bond	radicals formed	bond dissociation enthalpy (eV)
C-S	[SH] + [c]1ccncn1	3.692
S-H	[S]c1ccncn1 + [H]	3.875
C-H	Sc1[c]cncn1 + [H]	4.967
C-H	Sc1c[c]ncn1 + [H]	4.652
C-H	Sc1ccn[c]n1 + [H]	4.722